# Calculated geometry of CO[C@@H]1C[C@@H](NC(=O)c2ccccc2)S[C@@]2(S(N)(=O)=O)CCN[C@H]12, C15H21N3O4S2 (gas phase, Å, at the energy minimum)

Rotational constants (GHz): 0.473, 0.107, 0.105

45
C15H21N3O4S2
C -2.81 -3.17 0.82
O -1.94 -2.05 0.70
C -1.07 -2.13 -0.42
C 0.29 -1.56 -0.03
C 0.31 -0.06 0.24
N 1.64 0.40 0.52
C 1.91 1.20 1.60
O 1.08 1.45 2.45
C 3.32 1.71 1.68
C 4.12 1.91 0.56
C 5.41 2.41 0.70
C 5.90 2.71 1.97
C 5.10 2.53 3.09
C 3.81 2.04 2.94
S -0.30 0.97 -1.16
C -1.83 0.10 -1.54
S -3.18 0.65 -0.43
N -2.56 0.66 1.06
O -4.23 -0.32 -0.53
O -3.44 2.02 -0.75
C -2.36 0.36 -2.97
C -3.02 -0.99 -3.39
N -2.75 -1.97 -2.32
C -1.58 -1.42 -1.65
H -3.41 -3.32 -0.08
H -2.23 -4.08 1.02
H -3.47 -2.97 1.65
H -0.93 -3.19 -0.68
H 0.64 -2.05 0.88
H 1.00 -1.78 -0.83
H -0.29 0.18 1.11
H 2.37 0.20 -0.14
H 3.74 1.71 -0.44
H 6.02 2.57 -0.17
H 6.90 3.10 2.08
H 5.47 2.77 4.07
H 3.16 1.90 3.80
H -2.64 -0.20 1.58
H -2.64 1.54 1.54
H -3.04 1.21 -3.00
H -1.51 0.59 -3.61
H -2.59 -1.34 -4.32
H -4.09 -0.89 -3.52
H -3.53 -1.92 -1.67
H -0.76 -1.48 -2.37